**Computed deprotonation enthalpies (gas phase, 298.15 K, machine-learned potential, ±2 kJ/mol)**

**O=C(O)C1COCO1**

ion formed	atom	deprotonation enthalpy (kJ/mol)
O=C([O-])C1COCO1	O	1410.8
O=C(O)[C-]1COCO1	C	1523.1

**CC(=O)OCC=CF**

ion formed	atom	deprotonation enthalpy (kJ/mol)
[CH2-]C(=O)OCC=CF	C	1540.0

**NCNC(=O)c1cccc(C2CC2)c1**

ion formed	atom	deprotonation enthalpy (kJ/mol)
NC[N-]C(=O)c1cccc(C2CC2)c1	N	1465.9
[NH-]CNC(=O)c1cccc(C2CC2)c1	N	1596.8

**CC(=O)NCC(=O)CC=O**

ion formed	atom	deprotonation enthalpy (kJ/mol)
CC(=O)NCC(=O)[CH-]C=O	C	1368.4
CC(=O)N[CH-]C(=O)CC=O	C	1433.1
CC(=O)[N-]CC(=O)CC=O	N	1439.7
[CH2-]C(=O)NCC(=O)CC=O	C	1511.0